Geometry, computed (gas phase, Å, at the energy minimum)

OCCN(O/C=N\O)c1ccc2nnoc2c1, C9H10N4O4:

Rotational constants (GHz): 0.714, 0.296, 0.222

27
OCCN(O/C=N\O)c1ccc2nnoc2c1 C9H10N4O4
C 1.765 -2.829 0.568
C 0.452 -0.502 -0.035
C -0.105 -1.308 0.945
H -1.021 -1.049 1.452
C -0.961 1.826 1.437
C -0.811 2.253 -2.195
H 2.064 -0.147 -1.421
N -0.129 0.750 -0.399
C 2.327 -2.009 -0.412
C 1.659 -0.839 -0.696
H 0.005 2.306 1.404
H 0.793 2.835 -1.299
H -3.414 1.602 3.068
N 1.374 -4.426 1.968
O -2.932 1.330 2.284
H 3.247 -2.273 -0.909
C -0.621 0.810 -1.783
N 2.171 -4.043 1.095
O 0.297 -3.431 2.106
O -1.282 0.995 0.413
H -1.176 2.289 -3.219
H -1.551 0.240 -1.868
N -1.742 2.061 2.409
O 0.414 2.958 -2.173
H 0.137 0.349 -2.412
H -1.556 2.730 -1.552
C 0.597 -2.480 1.222

COC[C@@H](N)[N+](=O)[O-], C3H8N2O3:

Rotational constants (GHz): 3.079, 1.479, 1.263

16
COC[C@@H](N)[N+](=O)[O-] C3H8N2O3
O 0.510 0.101 0.964
H 0.410 1.541 -2.386
C -0.725 -0.020 0.305
H 0.990 1.523 -0.851
H 1.367 0.011 2.791
H 0.018 -1.124 2.559
H -1.162 -1.008 0.467
H -1.427 0.748 0.643
H -1.393 0.085 -1.731
C -0.467 0.192 -1.170
N 0.362 -1.029 -1.655
N 0.157 1.430 -1.416
O -0.168 -2.121 -1.523
C 0.382 -0.114 2.354
H -0.307 0.610 2.798
O 1.454 -0.825 -2.149

CC(=O)OCC(=O)C[C@@H](O)[N+](=O)[O-], C6H9NO6:

Rotational constants (GHz): 2.107, 0.363, 0.339

22
CC(=O)OCC(=O)C[C@@H](O)[N+](=O)[O-] C6H9NO6
H -0.150 0.273 2.017
C -0.073 0.079 -0.096
N -0.906 3.012 -0.561
H -0.426 1.718 -2.108
O -1.114 4.106 -1.058
H -0.918 -1.204 1.390
H 2.925 -2.915 2.121
H 2.709 -3.924 0.662
O -2.467 2.083 -2.076
C -1.419 0.582 -0.574
H -1.854 -0.205 -1.194
C 1.314 -2.339 0.845
O 0.915 0.146 -0.782
O 1.149 -1.201 1.560
H -2.101 0.771 0.254
C -1.279 1.808 -1.434
H 3.400 -2.292 0.546
O 0.457 -2.787 0.131
C 2.675 -2.918 1.064
C -0.065 -0.532 1.288
O -0.402 2.809 0.530
H -2.370 2.929 -2.527

CC(C)[C@@H]1NCC[C@@]1(F)C(F)(F)OCC1CC1, C12H20F3NO:

Rotational constants (GHz): 0.681, 0.306, 0.280

37
CC(C)[C@@H]1NCC[C@@]1(F)C(F)(F)OCC1CC1 C12H20F3NO
C 3.928 -2.720 -0.574
H 3.975 -3.156 0.413
H -1.117 1.451 -2.932
H -2.643 2.001 0.755
H -2.321 2.155 3.186
C -1.876 -0.110 -1.577
C -1.442 1.323 -1.903
C -1.664 1.518 2.595
N -0.350 1.619 -0.976
C 2.582 -2.274 -1.073
H 4.613 -3.145 -1.290
C -0.769 1.035 0.301
F -1.388 -2.626 -0.186
H -0.664 1.575 3.032
C -1.623 1.995 1.145
F -0.534 -1.650 1.537
C 3.610 -1.255 -0.676
H 4.087 -0.687 -1.458
H -1.296 -0.821 -2.163
C 1.405 -2.480 -0.184
H 3.438 -0.714 0.243
C -1.544 -0.263 -0.089
H 2.389 -2.390 -2.130
H -1.105 3.815 0.073
C -0.715 -1.508 0.197
H 0.124 0.789 0.877
O 0.470 -1.413 -0.444
H -2.932 -0.314 -1.735
H 1.703 -2.439 0.865
H 0.475 1.120 -1.287
H -2.015 0.493 2.681
H -2.256 2.025 -1.717
H -0.030 3.435 1.409
H 0.915 -3.434 -0.377
F -2.713 -0.424 0.638
C -1.071 3.413 1.081
H -1.646 4.062 1.742